# Conformers of N#C/C=C\C=C\B(O)O, calculated (isolated molecules, atoms numbered as in the SMILES, hydrogens last, from a machine-learned potential, ±0.4 kJ/mol)

conformer: shape | ΔE (kJ/mol)
1: C3-C4-C5-C6 -180°; C5-C6-B7-O8 179°; C6-B7-O8-H14 180°; C6-B7-O9-H15 0° | 0.0
2: C3-C4-C5-C6 -180°; C5-C6-B7-O8 -178°; C6-B7-O8-H14 -180°; C6-B7-O9-H15 -179° | 9.0
3: C3-C4-C5-C6 -25°; C5-C6-B7-O8 3°; C6-B7-O8-H14 -179°; C6-B7-O9-H15 1° | 11.6
4: C3-C4-C5-C6 28°; C5-C6-B7-O8 154°; C6-B7-O8-H14 -2°; C6-B7-O9-H15 -5° | 25.0